A relaxed molecule: calculated positions (Å); atoms in no particular order

24
C8H14F2
H -0.765 0.225 2.328
F 2.212 -1.837 -1.273
C 1.699 -1.307 -0.124
C 0.272 0.739 -0.159
H 0.260 1.814 -0.319
C -2.098 1.292 0.199
H 3.140 0.572 -1.578
C -1.084 -0.496 1.576
H -1.550 -0.405 -1.862
F 2.637 -1.520 0.845
H -2.142 1.784 -0.775
H 3.460 0.835 0.128
C -1.540 -0.866 -0.876
H 0.821 -1.885 0.139
C 2.705 0.939 -0.649
H -0.421 -1.357 1.643
H -2.551 -1.210 -0.648
H -2.091 -0.830 1.829
H -1.828 2.040 0.945
H 2.467 1.993 -0.767
H -3.093 0.918 0.438
C 1.470 0.159 -0.298
C -1.084 0.144 0.183
H -0.895 -1.741 -0.926

SMILES: C/C(=C/C(C)(C)C)C(F)F